Bonds broken and formed (calculated, isolated molecules, 298.15 K, bond dissociation enthalpies in kJ/mol, machine-learned potential, ±2 kJ/mol):

OCc1ccnc(Cl)c1 + methane, C → Cc1cc(CO)cc(Cl)n1 + hydrogen, [H][H]
Broken: C-H in OCc1ccnc(Cl)c1 454, C-H in methane, C 438
Formed: C-C in Cc1cc(CO)cc(Cl)n1 424, H-H in hydrogen, [H][H] 435
ΔH = 892 - 859 = 33 kJ/mol